**Computed isomers of C14H19N5O (gas phase, 298.15 K, from a machine-learned potential, ±4 kJ/mol)**

| isomer | ΔH relative to the lowest isomer listed (kJ/mol) |
| --- | --- |
| N#Cc1ncc(NC(=O)[C@@]23CCCC[C@@H]2NCCC3)[nH]1 | 0 |
| CC[C@@H](N)c1cc(C)ncc1CNc1cn(C=O)cn1 | 70 |